Bond lengths and angles, computed (gas phase, atoms numbered as in the SMILES, hydrogens last):

CC(=O)CC[C@@H](O)[C@H](O)Cc1ccccc1:

| bond | length (Å) |
| --- | --- |
| C1-C2 | 1.506 |
| C2=O3 | 1.214 |
| C2-C4 | 1.511 |
| C4-C5 | 1.523 |
| C5-C6 | 1.522 |
| C6-O7 | 1.419 |
| C6-C8 | 1.522 |
| C8-O9 | 1.428 |
| C8-C10 | 1.526 |
| C10-C11 | 1.504 |
| C11:C12 | 1.398 |
| C12:C13 | 1.389 |
| C13:C14 | 1.392 |
| C14:C15 | 1.389 |
| C15:C16 | 1.393 |
| C16:C11 | 1.395 |

| angle | value (degrees) |
| --- | --- |
| C1-C2-O3 | 121.5 |
| C1-C2-C4 | 115.9 |
| O3-C2-C4 | 122.7 |
| C2-C4-C5 | 115.7 |
| C4-C5-C6 | 114.2 |
| C5-C6-O7 | 107.0 |
| C5-C6-C8 | 115.3 |
| O7-C6-C8 | 109.8 |
| C6-C8-O9 | 104.6 |
| C6-C8-C10 | 113.0 |
| O9-C8-C10 | 110.8 |
| C8-C10-C11 | 111.0 |
| C10-C11-C12 | 120.1 |
| C10-C11-C16 | 121.2 |

NC(=O)c1ccc2c(-c3ccccc3)c[nH]c2c1:

| bond | length (Å) |
| --- | --- |
| N1-C2 | 1.367 |
| C2=O3 | 1.218 |
| C2-C4 | 1.494 |
| C4:C5 | 1.411 |
| C5:C6 | 1.382 |
| C6:C7 | 1.402 |
| C7:C8 | 1.439 |
| C8-C9 | 1.466 |
| C9:C10 | 1.398 |
| C10:C11 | 1.389 |
| C11:C12 | 1.391 |
| C12:C13 | 1.391 |
| C13:C14 | 1.390 |
| C8:C15 | 1.372 |
| C15:N16 | 1.373 |
| N16:C17 | 1.373 |
| C17:C18 | 1.390 |
| C18:C4 | 1.386 |
| C17:C7 | 1.413 |
| C14:C9 | 1.398 |

| angle | value (degrees) |
| --- | --- |
| N1-C2-O3 | 121.6 |
| N1-C2-C4 | 116.3 |
| O3-C2-C4 | 122.1 |
| C2-C4-C5 | 122.7 |
| C2-C4-C18 | 116.6 |
| C5-C4-C18 | 120.7 |
| C4-C5-C6 | 121.4 |
| C5-C6-C7 | 119.0 |
| C6-C7-C8 | 134.1 |
| C6-C7-C17 | 118.7 |
| C8-C7-C17 | 107.2 |
| C7-C8-C9 | 127.7 |
| C7-C8-C15 | 106.1 |
| C9-C8-C15 | 126.2 |

O=C1OC[C@@H](c2ccc(Cl)cc2)[C@H]1c1cccs1:

| bond | length (Å) |
| --- | --- |
| O1=C2 | 1.194 |
| C2-O3 | 1.356 |
| O3-C4 | 1.438 |
| C4-C5 | 1.527 |
| C5-C6 | 1.507 |
| C6:C7 | 1.395 |
| C7:C8 | 1.390 |
| C8:C9 | 1.387 |
| C9-Cl10 | 1.731 |
| C9:C11 | 1.388 |
| C11:C12 | 1.389 |
| C5-C13 | 1.550 |
| C13-C14 | 1.490 |
| C14:C15 | 1.366 |
| C15:C16 | 1.422 |
| C16:C17 | 1.364 |
| C17:S18 | 1.712 |
| C13-C2 | 1.524 |
| S18:C14 | 1.722 |
| C12:C6 | 1.394 |

| angle | value (degrees) |
| --- | --- |
| O1-C2-O3 | 122.3 |
| O1-C2-C13 | 128.8 |
| O3-C2-C13 | 108.8 |
| C2-O3-C4 | 110.5 |
| O3-C4-C5 | 105.9 |
| C4-C5-C6 | 114.3 |
| C4-C5-C13 | 99.8 |
| C6-C5-C13 | 112.1 |
| C5-C6-C7 | 122.1 |
| C5-C6-C12 | 119.2 |
| C7-C6-C12 | 118.6 |
| C6-C7-C8 | 120.9 |
| C7-C8-C9 | 119.3 |
| C8-C9-Cl10 | 119.5 |

CN(/C=C\[S@@](C)=O)CS:

| bond | length (Å) |
| --- | --- |
| C1-N2 | 1.451 |
| N2-C3 | 1.359 |
| C3=C4 | 1.355 |
| C4-S5 | 1.758 |
| S5-C6 | 1.793 |
| S5=O7 | 1.488 |
| N2-C8 | 1.437 |
| C8-S9 | 1.827 |

| angle | value (degrees) |
| --- | --- |
| C1-N2-C3 | 118.4 |
| C1-N2-C8 | 115.1 |
| C3-N2-C8 | 123.3 |
| N2-C3-C4 | 132.4 |
| C3-C4-S5 | 126.6 |
| C4-S5-C6 | 95.5 |
| C4-S5-O7 | 110.4 |
| C6-S5-O7 | 106.5 |
| N2-C8-S9 | 115.4 |

CS(=O)(=O)CSSCc1ccncc1:

| bond | length (Å) |
| --- | --- |
| C1-S2 | 1.764 |
| S2=O3 | 1.436 |
| S2=O4 | 1.433 |
| S2-C5 | 1.786 |
| C5-S6 | 1.806 |
| S6-S7 | 2.026 |
| S7-C8 | 1.827 |
| C8-C9 | 1.496 |
| C9:C10 | 1.390 |
| C10:C11 | 1.392 |
| C11:N12 | 1.333 |
| N12:C13 | 1.338 |
| C13:C14 | 1.387 |
| C14:C9 | 1.393 |

| angle | value (degrees) |
| --- | --- |
| C1-S2-O3 | 108.0 |
| C1-S2-O4 | 108.8 |
| C1-S2-C5 | 103.9 |
| O3-S2-O4 | 119.8 |
| O3-S2-C5 | 108.7 |
| O4-S2-C5 | 106.6 |
| S2-C5-S6 | 115.7 |
| C5-S6-S7 | 104.8 |
| S6-S7-C8 | 105.3 |
| S7-C8-C9 | 113.2 |
| C8-C9-C10 | 120.5 |
| C8-C9-C14 | 121.9 |
| C10-C9-C14 | 117.6 |
| C9-C10-C11 | 119.0 |

C#C[C@@H]1SC[C@@](C#N)(S(=O)(=O)Nc2ccccn2)[C@@H]1CO:

| bond | length (Å) |
| --- | --- |
| C1#C2 | 1.205 |
| C2-C3 | 1.461 |
| C3-S4 | 1.831 |
| S4-C5 | 1.808 |
| C5-C6 | 1.540 |
| C6-C7 | 1.463 |
| C7#N8 | 1.157 |
| C6-S9 | 1.837 |
| S9=O10 | 1.423 |
| S9=O11 | 1.424 |
| S9-N12 | 1.629 |
| N12-C13 | 1.419 |
| C13:C14 | 1.391 |
| C14:C15 | 1.384 |
| C15:C16 | 1.391 |
| C16:C17 | 1.384 |
| C17:N18 | 1.338 |
| C6-C19 | 1.549 |
| C19-C20 | 1.530 |
| C20-O21 | 1.416 |
| C19-C3 | 1.552 |
| N18:C13 | 1.331 |

| angle | value (degrees) |
| --- | --- |
| C1-C2-C3 | 178.6 |
| C2-C3-S4 | 109.5 |
| C2-C3-C19 | 114.5 |
| S4-C3-C19 | 107.8 |
| C3-S4-C5 | 94.5 |
| S4-C5-C6 | 106.9 |
| C5-C6-C7 | 111.3 |
| C5-C6-S9 | 103.4 |
| C5-C6-C19 | 106.5 |
| C7-C6-S9 | 108.8 |
| C7-C6-C19 | 111.7 |
| S9-C6-C19 | 114.8 |
| C6-C7-N8 | 178.2 |
| C6-S9-O10 | 105.5 |